Distorted molecules: calculated positions (bohr) and forces (hartree/bohr, ±0.00018); atoms in the order of the SMILES, hydrogens last

Cc1ccc(CNC(=O)[C@@H](N)[S@](C)=O)cc1

Energy above the relaxed shape: 0.0197 hartree

{"atoms": ["C", "C", "C", "C", "C", "C", "N", "C", "O", "C", "N", "S", "C", "O", "C", "C", "H", "H", "H", "H", "H", "H", "H", "H", "H", "H", "H", "H", "H", "H", "H", "H"],
 "positions": [[-2.243, 7.755, 4.641], [-1.434, 6.12, 2.462], [-2.695, 3.882, 1.894], [-1.925, 2.353, -0.104], [0.142, 3.036, -1.581], [0.972, 1.439, -3.799], [0.746, -1.257, -3.359], [2.479, -2.469, -1.942], [4.48, -1.558, -1.247], [1.795, -5.193, -1.23], [3.7, -6.317, 0.333], [-1.215, -5.126, 0.544], [-1.553, -8.484, 0.773], [-3.19, -4.283, -1.296], [1.416, 5.268, -1.014], [0.635, 6.793, 0.974], [-0.822, 7.747, 6.132], [-2.503, 9.708, 4.045], [-4.369, 6.956, 5.609], [-4.304, 3.319, 3.023], [-2.937, 0.615, -0.485], [2.938, 1.845, -4.243], [-0.159, 1.885, -5.461], [-0.983, -2.072, -3.451], [1.351, -6.273, -2.933], [4.506, -7.822, -0.509], [5.051, -4.994, 0.656], [0.042, -9.244, 1.819], [-1.665, -9.253, -1.132], [-3.309, -8.828, 1.781], [3.048, 5.807, -2.126], [1.658, 8.514, 1.389]],
 "forces": [[-0.0565, -0.0218, 0.0248], [-0.0044, -0.0018, 0.0022], [0.0005, -0.0012, -0.0014], [0.0002, 0.0005, 0.0005], [-0.0001, 0.0001, 0.0003], [0.0006, 0.0004, 0.0001], [-0.0001, -0.0004, 0.0001], [0.0002, 0.0005, 0.0], [-0.0003, 0.0, -0.0001], [0.0001, -0.0005, 0.0003], [-0.0005, 0.0001, 0.0], [0.0, -0.0001, 0.0001], [0.0003, -0.0001, 0.0001], [-0.0001, 0.0001, -0.0001], [0.0002, -0.0003, -0.0005], [-0.0001, 0.0004, 0.0005], [-0.0031, -0.0015, 0.002], [-0.0035, -0.0009, 0.0012], [0.0669, 0.0255, -0.0301], [0.0, 0.0004, 0.0002], [-0.0001, 0.0, 0.0], [-0.0002, 0.0, 0.0001], [-0.0003, 0.0, -0.0002], [0.0, 0.0, 0.0], [0.0, 0.0, 0.0], [0.0, -0.0001, -0.0001], [0.0003, 0.0002, 0.0], [0.0, 0.0, -0.0001], [-0.0001, 0.0, 0.0], [-0.0001, 0.0, -0.0001], [-0.0003, 0.0, 0.0003], [0.0003, 0.0005, 0.0]]}

OCC/C=C/OCC1CC1

Energy above the relaxed shape: 0.2266 hartree

{"atoms": ["O", "C", "C", "C", "C", "O", "C", "C", "C", "C", "H", "H", "H", "H", "H", "H", "H", "H", "H", "H", "H", "H", "H", "H"],
 "positions": [[2.513, 3.64, -6.112], [1.429, 5.332, -4.393], [-0.955, 4.875, -3.318], [-0.363, 2.36, -1.726], [-1.554, 0.015, -1.799], [-0.797, -2.062, -0.636], [0.325, -1.559, 1.44], [0.404, -4.071, 2.809], [0.747, -3.958, 5.539], [-1.562, -5.067, 4.427], [2.292, 1.835, -5.189], [1.007, 6.826, -5.506], [2.628, 6.156, -3.265], [-2.376, 3.899, -5.023], [-1.859, 6.266, -2.335], [0.411, 2.817, 0.063], [-3.176, -0.071, -3.985], [2.209, -0.978, 1.285], [-0.656, -0.42, 2.578], [1.497, -5.716, 1.731], [1.691, -5.615, 6.72], [0.538, -2.27, 6.643], [-3.406, -3.777, 4.462], [-2.303, -6.71, 4.561]],
 "forces": [[-0.0125, -0.0872, 0.0454], [-0.0087, 0.0055, -0.0844], [-0.0606, -0.178, -0.0284], [-0.0612, -0.0005, 0.0152], [-0.0233, 0.0624, -0.1206], [-0.0758, -0.0099, -0.1128], [0.06, -0.0834, 0.0855], [0.0626, -0.0479, -0.0428], [0.022, -0.0659, 0.0722], [-0.065, 0.1624, -0.0091], [0.011, 0.0623, -0.0363], [-0.0062, 0.0576, -0.0492], [0.076, 0.027, 0.0775], [0.0345, 0.0382, 0.0441], [-0.0191, 0.0377, 0.0258], [0.0246, 0.0026, 0.0132], [0.0516, -0.0121, 0.0731], [0.0321, 0.0174, -0.0083], [-0.0392, 0.0564, 0.0452], [-0.018, 0.0432, 0.0221], [-0.0046, 0.0435, -0.0321], [0.0021, 0.0076, -0.0035], [0.0406, -0.018, 0.0016], [-0.023, -0.1211, 0.0065]]}